Calculated geometry and vibrations (isolated molecules, Å, at the energy minimum):

ON[C@H]1C[C@@H](S)CS[C@H]1Cl, C5H10ClNOS2

Frequencies (harmonic, cm-1): 69, 80, 139, 171, 204, 214, 229, 264, 288, 328, 354, 371, 399, 450, 528, 563, 700, 739, 763, 805, 845, 885, 918, 936, 949, 1033, 1069, 1089, 1130, 1138, 1194, 1228, 1249, 1262, 1269, 1298, 1325, 1354, 1362, 1394, 1404, 1464, 1490, 1495, 2693, 2995, 3044, 3050, 3062, 3096, 3127, 3133, 3481, 3823
Zero-point energy: 97.1 kcal/mol
Entropy at 298.15 K (vibrations below 60 cm^-1 counted as 60): 436.3 J/(mol K)
Rotational constants (GHz): 1.150, 0.577, 0.484

20
ON[C@H]1C[C@@H](S)CS[C@H]1Cl C5H10ClNOS2
O 2.9438 0.8457 1.2282
N 1.5223 1.0204 1.3345
C 0.8903 0.0215 0.4839
C -0.6032 0.0439 0.7861
C -1.3878 -0.9911 -0.0121
S -3.1449 -0.9916 0.4577
C -1.2306 -0.7956 -1.5118
S 0.4887 -0.9605 -2.0443
C 1.2099 0.2888 -0.9839
Cl 0.7298 1.9538 -1.4596
H 3.2410 1.7214 0.9695
H 1.3235 0.7674 2.2972
H 1.2963 -0.9782 0.6840
H -0.9906 1.0419 0.5701
H -0.7560 -0.1396 1.8507
H -1.0473 -1.9952 0.2499
H -3.3821 0.2792 0.1085
H -1.7859 -1.5525 -2.0616
H -1.6006 0.1866 -1.8103
H 2.2835 0.2338 -1.1368

COCCc1nc(NC(=O)[C@H]2NC[C@@H]2OC(C)=O)cc(NN)c1C, C15H23N5O4

Frequencies (harmonic, cm-1): 14, 28, 34, 38, 43, 48, 68, 82, 92, 105, 109, 110, 117, 130, 144, 167, 187, 198, 200, 223, 244, 262, 283, 286, 300, 329, 348, 351, 363, 371, 413, 457, 472, 516, 559, 565, 584, 610, 644, 654, 659, 688, 705, 749, 754, 768, 793, 804, 806, 844, 898, 906, 916, 934, 954, 962, 998, 1011, 1029, 1034, 1046, 1052, 1056, 1075, 1082, 1083, 1094, 1116, 1141, 1148, 1157, 1182, 1194, 1211, 1218, 1224, 1241, 1248, 1269, 1275, 1289, 1293, 1313, 1324, 1328, 1335, 1338, 1375, 1397, 1413, 1417, 1418, 1424, 1458, 1475, 1479, 1480, 1484, 1488, 1502, 1502, 1503, 1506, 1506, 1518, 1533, 1580, 1641, 1648, 1690, 1744, 1781, 2994, 3011, 3028, 3033, 3048, 3054, 3066, 3068, 3068, 3071, 3106, 3118, 3130, 3133, 3144, 3152, 3184, 3280, 3481, 3512, 3516, 3569, 3599
Zero-point energy: 245.3 kcal/mol
Entropy at 298.15 K (vibrations below 60 cm^-1 counted as 60): 718.4 J/(mol K)
Rotational constants (GHz): 0.257, 0.147, 0.096

47
COCCc1nc(NC(=O)[C@H]2NC[C@@H]2OC(C)=O)cc(NN)c1C C15H23N5O4
C -0.2934 -4.9722 -2.3022
O -0.5325 -3.7513 -2.9588
C -0.5209 -2.6375 -2.0816
C -1.8239 -2.5249 -1.3047
C -1.8888 -1.3108 -0.4088
N -0.8206 -0.5067 -0.4402
C -0.8310 0.5773 0.3342
N 0.3376 1.3398 0.1986
C 0.7182 2.4391 0.8973
O 0.0914 2.9660 1.8004
C 2.0654 2.9910 0.4500
N 2.5742 4.0788 1.2979
C 3.5803 3.1708 1.9062
C 3.2561 2.1021 0.8606
O 4.2881 2.0103 -0.1230
C 3.9657 1.2686 -1.1944
C 5.0824 1.2210 -2.1893
O 2.8916 0.7298 -1.3241
C -1.8729 0.9297 1.1784
C -2.9790 0.0837 1.1981
N -4.0946 0.3757 1.9697
N -3.9484 1.3721 2.9528
C -3.0046 -1.0663 0.3913
C -4.2103 -1.9612 0.4046
H -0.2239 -5.7401 -3.0676
H 0.6466 -4.9391 -1.7419
H -1.0996 -5.2396 -1.6129
H -0.3773 -1.7575 -2.7022
H 0.3313 -2.7004 -1.3993
H -1.9712 -3.4218 -0.6987
H -2.6464 -2.5010 -2.0236
H 1.0014 0.9639 -0.4696
H 2.0239 3.2321 -0.6131
H 1.8563 4.3743 1.9502
H 4.5982 3.5523 1.8674
H 3.3420 2.8477 2.9199
H 3.0104 1.1031 1.2124
H 5.1764 2.1985 -2.6596
H 6.0223 1.0008 -1.6903
H 4.8619 0.4737 -2.9427
H -1.8312 1.8140 1.7871
H -4.6283 -0.4330 2.2465
H -3.7015 0.9692 3.8487
H -4.8243 1.8647 3.0409
H -4.3483 -2.4387 1.3796
H -4.1309 -2.7544 -0.3318
H -5.1175 -1.3939 0.1874

CN[C@H]1CC[C@H](C)[C@@H](O)N1C(=O)[C@@H]1CNC[C@@H]2CCC[C@H]21, C16H29N3O2

Frequencies (harmonic, cm-1): 31, 37, 68, 77, 82, 99, 108, 133, 152, 176, 181, 194, 214, 227, 247, 250, 266, 317, 336, 349, 352, 377, 394, 417, 436, 474, 490, 515, 543, 555, 611, 622, 632, 640, 686, 725, 747, 769, 782, 788, 826, 850, 870, 894, 906, 912, 920, 923, 957, 966, 974, 980, 998, 1003, 1014, 1027, 1057, 1062, 1085, 1087, 1090, 1110, 1128, 1134, 1136, 1144, 1155, 1167, 1170, 1177, 1185, 1210, 1222, 1226, 1246, 1257, 1270, 1274, 1280, 1305, 1310, 1318, 1326, 1334, 1339, 1343, 1362, 1364, 1366, 1370, 1380, 1383, 1390, 1399, 1406, 1408, 1416, 1422, 1455, 1460, 1476, 1482, 1487, 1492, 1493, 1496, 1499, 1501, 1502, 1508, 1509, 1517, 1521, 1522, 1711, 2972, 3014, 3015, 3021, 3028, 3031, 3034, 3037, 3042, 3047, 3048, 3062, 3064, 3072, 3083, 3084, 3089, 3090, 3098, 3099, 3104, 3107, 3116, 3117, 3127, 3131, 3507, 3522, 3589
Zero-point energy: 284.4 kcal/mol
Entropy at 298.15 K (vibrations below 60 cm^-1 counted as 60): 605.7 J/(mol K)
Rotational constants (GHz): 0.551, 0.210, 0.174

50
CN[C@H]1CC[C@H](C)[C@@H](O)N1C(=O)[C@@H]1CNC[C@@H]2CCC[C@H]21 C16H29N3O2
C 1.4987 -1.8177 -2.5519
N 0.2114 -1.3869 -3.0989
C -0.1213 0.0057 -2.7634
C -1.2764 0.4800 -3.6313
C -2.5650 -0.2618 -3.2985
C -2.8830 -0.1518 -1.8092
C -3.3032 1.2587 -1.4089
C -1.6981 -0.6206 -0.9578
O -1.5304 -2.0201 -0.9986
N -0.4798 0.0762 -1.3490
C 0.4920 0.4810 -0.4597
O 1.5380 0.9799 -0.8460
C 0.2105 0.3426 1.0260
C -0.5731 1.5809 1.5233
N -0.7975 1.6267 2.9610
C 0.4345 1.4633 3.7361
C 1.2066 0.2271 3.3165
C 2.5906 -0.0112 3.9107
C 3.2726 -0.9785 2.9092
C 2.3993 -0.9563 1.6293
C 1.5003 0.2599 1.8212
H 2.3153 -1.1302 -2.7890
H 1.7326 -2.8071 -2.9390
H 1.4242 -1.8901 -1.4681
H 0.2316 -1.4705 -4.1075
H 0.7424 0.6602 -2.8843
H -1.0100 0.3438 -4.6815
H -1.3994 1.5518 -3.4742
H -3.3942 0.1416 -3.8813
H -2.4642 -1.3130 -3.5718
H -3.6972 -0.8391 -1.5736
H -4.1387 1.5987 -2.0204
H -2.4870 1.9716 -1.5251
H -3.6209 1.2874 -0.3660
H -1.9185 -0.3701 0.0755
H -1.0610 -2.1987 -1.8312
H -0.3713 -0.5619 1.2217
H 0.0017 2.4679 1.2426
H -1.5401 1.6540 1.0244
H -1.4495 0.8964 3.2216
H 1.0546 2.3499 3.5706
H 0.1718 1.4425 4.7941
H 0.5799 -0.6534 3.5162
H 3.1307 0.9378 3.9485
H 2.5585 -0.4092 4.9241
H 4.2904 -0.6579 2.6937
H 3.3368 -1.9851 3.3189
H 1.7816 -1.8568 1.5745
H 2.9879 -0.8995 0.7158
H 2.0853 1.1621 1.6108

CN[C@H]1CC[C@@H](C)[C@H](O)N1C(=O)[C@@H]1CNC[C@H]2CCC[C@@H]21, C16H29N3O2

Frequencies (harmonic, cm-1): 29, 43, 59, 72, 78, 101, 118, 142, 156, 169, 189, 211, 225, 237, 268, 290, 309, 318, 337, 354, 375, 392, 396, 403, 442, 461, 464, 494, 515, 545, 585, 602, 624, 650, 664, 745, 765, 770, 796, 804, 819, 847, 881, 895, 901, 912, 915, 932, 948, 967, 975, 983, 999, 1014, 1022, 1033, 1047, 1071, 1099, 1100, 1117, 1121, 1127, 1139, 1143, 1152, 1158, 1170, 1175, 1194, 1201, 1207, 1217, 1240, 1245, 1258, 1263, 1273, 1278, 1293, 1301, 1314, 1323, 1329, 1331, 1335, 1337, 1361, 1364, 1368, 1378, 1378, 1398, 1402, 1406, 1410, 1415, 1428, 1446, 1459, 1472, 1484, 1487, 1489, 1493, 1500, 1502, 1504, 1504, 1510, 1513, 1516, 1521, 1530, 1695, 2920, 2928, 2952, 2960, 2997, 3000, 3027, 3028, 3034, 3044, 3049, 3050, 3058, 3068, 3078, 3081, 3086, 3089, 3097, 3099, 3104, 3106, 3109, 3123, 3130, 3139, 3518, 3537, 3702
Zero-point energy: 284.3 kcal/mol
Entropy at 298.15 K (vibrations below 60 cm^-1 counted as 60): 602.7 J/(mol K)
Rotational constants (GHz): 0.554, 0.206, 0.168

50
CN[C@H]1CC[C@@H](C)[C@H](O)N1C(=O)[C@@H]1CNC[C@H]2CCC[C@@H]21 C16H29N3O2
C -2.8571 -2.5305 -0.3229
N -1.9960 -1.6727 0.4755
C -1.9844 -0.2781 0.0341
C -3.3183 0.3847 0.3348
C -3.5663 0.4072 1.8304
C -2.4439 1.1581 2.5277
C -2.6246 1.1553 4.0388
C -1.0576 0.6262 2.1811
O -0.1624 1.5993 2.6312
N -0.8963 0.4099 0.7175
C 0.3933 0.2232 0.2648
O 1.3438 0.2300 1.0398
C 0.6127 0.1318 -1.2460
C 0.4869 -1.2911 -1.8235
N 1.5608 -2.1441 -1.3384
C 2.8705 -1.7061 -1.8273
C 3.1329 -0.3160 -1.2916
C 4.3441 0.4388 -1.8230
C 4.0356 1.9192 -1.4897
C 2.5071 1.9978 -1.2332
C 1.9951 0.6291 -1.6745
H -2.7420 -2.3763 -1.4058
H -3.9022 -2.3586 -0.0712
H -2.6310 -3.5701 -0.0977
H -1.0473 -2.0257 0.4591
H -1.8033 -0.2034 -1.0442
H -3.2869 1.4015 -0.0614
H -4.1090 -0.1453 -0.1961
H -4.5161 0.8941 2.0559
H -3.6224 -0.6151 2.2093
H -2.4474 2.1922 2.1693
H -3.5834 1.5994 4.3055
H -1.8329 1.7160 4.5291
H -2.6119 0.1327 4.4202
H -0.8772 -0.3313 2.6845
H 0.7167 1.2562 2.4212
H -0.1472 0.7535 -1.7251
H 0.5059 -1.1826 -2.9201
H -0.4633 -1.7527 -1.5628
H 1.3884 -3.0972 -1.6273
H 2.9047 -1.6792 -2.9296
H 3.6237 -2.4155 -1.4841
H 3.1793 -0.3668 -0.2042
H 4.4128 0.3012 -2.9055
H 5.2843 0.1014 -1.3889
H 4.5846 2.2343 -0.6041
H 4.3405 2.5754 -2.3032
H 2.3086 2.1453 -0.1735
H 2.0351 2.8133 -1.7806
H 1.9630 0.6313 -2.7742